Computed dissociation curves (isolated molecules, molecules kept rigid in the shapes that they have in contact, zero with the same shapes far apart, machine-learned potential, ±0.004 eV):

**CP(C)C=S and N-methylacetamide (CNC(C)=O), S···C**

distance (Å): interaction energy (eV)
- 3.07: -0.242
- 3.27: -0.318
- 3.47: -0.337
- 3.67: -0.325
- 3.87: -0.299
- 4.17: -0.250
- 4.47: -0.203
- 4.97: -0.139
- 5.47: -0.094
- 6.47: -0.047
- 7.47: -0.026
- 9.47: -0.010

**methanol (CO) and thiophene (c1ccsc1), C···S**

- 3.46: -0.085
- 3.66: -0.159
- 3.86: -0.176
- 4.06: -0.167
- 4.26: -0.147
- 4.56: -0.115
- 4.86: -0.087
- 5.36: -0.054
- 5.86: -0.034
- 6.86: -0.014
- 7.86: -0.007
- 9.86: -0.002

**CC[C@@H]1CC1=O and ethanol (CCO), C···O**

- 2.66: -0.105
- 2.86: -0.217
- 3.06: -0.242
- 3.26: -0.229
- 3.46: -0.202
- 3.76: -0.158
- 4.06: -0.121
- 4.56: -0.077
- 5.06: -0.050
- 6.06: -0.024
- 7.06: -0.014
- 9.06: -0.006

**BrC1=NNCC1 and ethanol (CCO), N···H**

- 1.60: -0.150
- 1.80: -0.335
- 2.00: -0.375
- 2.20: -0.352
- 2.40: -0.306
- 2.70: -0.233
- 3.00: -0.172
- 3.50: -0.104
- 4.00: -0.064
- 5.00: -0.028
- 6.00: -0.015
- 8.00: -0.006

**CC[C@@H](Br)SC and hydrogen cyanide (C#N), Br···C**

- 3.08: -0.106
- 3.28: -0.165
- 3.48: -0.178
- 3.68: -0.170
- 3.88: -0.152
- 4.18: -0.122
- 4.48: -0.095
- 4.98: -0.063
- 5.48: -0.042
- 6.48: -0.020
- 7.48: -0.010
- 9.48: -0.004

**CC(=O)/N=C/O and acetylene (C#C), H···C**

- 1.84: -0.095
- 2.04: -0.193
- 2.24: -0.216
- 2.44: -0.204
- 2.64: -0.177
- 2.94: -0.133
- 3.24: -0.096
- 3.74: -0.054
- 4.24: -0.031
- 5.24: -0.011
- 6.24: -0.004
- 8.24: -0.001